Conformers (computed, isolated molecules, atoms numbered as in the SMILES, hydrogens last, machine-learned potential, ±0.4 kJ/mol):

**N#CCc1nccc(CC(=O)O)n1**

{"conformer": "1", "shape": "C2-C3-C4-N5 108°; C7-C8-C9-C10 56°; C8-C9-C10-O11 -10°; C9-C10-O12-H20 179°", "energy_above_the_lowest_kj_per_mol": 0.0}
{"conformer": "2", "shape": "C2-C3-C4-N5 -94°; C7-C8-C9-C10 -65°; C8-C9-C10-O11 13°; C9-C10-O12-H20 -179°", "energy_above_the_lowest_kj_per_mol": 0.3}
{"conformer": "3", "shape": "C2-C3-C4-N5 -114°; C7-C8-C9-C10 53°; C8-C9-C10-O11 -15°; C9-C10-O12-H20 179°", "energy_above_the_lowest_kj_per_mol": 0.9}
{"conformer": "4", "shape": "C2-C3-C4-N5 -95°; C7-C8-C9-C10 54°; C8-C9-C10-O11 -19°; C9-C10-O12-H20 178°", "energy_above_the_lowest_kj_per_mol": 1.2}
{"conformer": "5", "shape": "C2-C3-C4-N5 -93°; C7-C8-C9-C10 61°; C8-C9-C10-O11 -18°; C9-C10-O12-H20 179°", "energy_above_the_lowest_kj_per_mol": 1.4}

**N#CCc1nccc(N)n1**

{"conformer": "1", "shape": "C2-C3-C4-N5 116°; C7-C8-N9-H15 -20°", "energy_above_the_lowest_kj_per_mol": 0.0}
{"conformer": "2", "shape": "C2-C3-C4-N5 143°; C7-C8-N9-H15 171°", "energy_above_the_lowest_kj_per_mol": 0.6}

**N#Cc1ccc(-c2ccnc(C(=O)O)n2)cc1**

{"conformer": "1", "shape": "C5-C6-C7-C8 -164°; N10-C11-C12-O13 179°; C11-C12-O14-H22 0°; hydrogen bond O14-H···N10 1.98 Å", "energy_above_the_lowest_kj_per_mol": 0.0}
{"conformer": "2", "shape": "C5-C6-C7-C8 -152°; N10-C11-C12-O13 2°; C11-C12-O14-H22 0°; hydrogen bond O14-H···N15 1.98 Å", "energy_above_the_lowest_kj_per_mol": 5.5}
{"conformer": "3", "shape": "C5-C6-C7-C8 0°; N10-C11-C12-O13 180°; C11-C12-O14-H22 180°", "energy_above_the_lowest_kj_per_mol": 10.5}
{"conformer": "4", "shape": "C5-C6-C7-C8 0°; N10-C11-C12-O13 0°; C11-C12-O14-H22 180°", "energy_above_the_lowest_kj_per_mol": 11.7}

**N#Cc1ccc(-c2ccnc(C(F)F)n2)cc1**

{"conformer": "1", "shape": "C5-C6-C7-C8 160°; N10-C11-C12-F13 -125°", "energy_above_the_lowest_kj_per_mol": 0.0}
{"conformer": "2", "shape": "C5-C6-C7-C8 -157°; N10-C11-C12-F13 63°", "energy_above_the_lowest_kj_per_mol": 2.1}

**N#Cc1ccc(-c2nccc(B(O)O)n2)cc1**

{"conformer": "1", "shape": "C5-C6-C7-N8 3°; C10-C11-B12-O13 2°; C11-B12-O13-H22 -180°; C11-B12-O14-H23 0°; hydrogen bond O14-H···N15 2.28 Å", "energy_above_the_lowest_kj_per_mol": 0.0}
{"conformer": "2", "shape": "C5-C6-C7-N8 5°; C10-C11-B12-O13 2°; C11-B12-O13-H22 0°; C11-B12-O14-H23 0°; hydrogen bond O14-H···N15 2.22 Å", "energy_above_the_lowest_kj_per_mol": 16.1}
{"conformer": "3", "shape": "C5-C6-C7-N8 2°; C10-C11-B12-O13 4°; C11-B12-O13-H22 1°; C11-B12-O14-H23 180°", "energy_above_the_lowest_kj_per_mol": 26.9}

**N#Cc1ccc(-c2nccc(C=O)n2)cc1**

{"conformer": "1", "shape": "C5-C6-C7-N8 0°; C10-C11-C12-O13 0°", "energy_above_the_lowest_kj_per_mol": 0.0}
{"conformer": "2", "shape": "C5-C6-C7-N8 179°; C10-C11-C12-O13 -179°", "energy_above_the_lowest_kj_per_mol": 15.4}